# Calculated tautomers (isolated molecules, 298.15 K, from a machine-learned potential, ±0.6 kcal/mol)

tautomer A                       tautomer B                       ΔH (A to B) (kcal/mol)  ΔG (A to B) (kcal/mol)  B at equilibrium (%)
COc1cc(C(=N)O)n[nH]1             COc1cc(C(N)=O)[nH]n1             -14.2                   -15.3                   >99
COC1=CC(C(=N)O)N=N1              COc1cc(C(N)=O)[nH]n1             -41.9                   -43.0                   >99
COc1cc(C(N)=O)n[nH]1             COc1cc(C(N)=O)[nH]n1             -1.0                    -1.5                    92
COc1cc(C(=N)O)[nH]n1             COc1cc(C(N)=O)[nH]n1             -12.5                   -13.5                   >99
C=Cc1csc(C(=N)O)n1               C=Cc1csc(C(N)=O)n1               -12.3                   -12.9                   >99
N=C(O)N1CCC(CN)C1                NCC1CCN(C(N)=O)C1                -15.1                   -15.3                   >99
CN(Cc1ccccc1)C(=O)C=[N+]([O-])O  CN(Cc1ccccc1)C(=O)C[N+](=O)[O-]  -10.3                   -10.6                   >99
CN(Cc1ccccc1)C(O)=C[N+](=O)[O-]  CN(Cc1ccccc1)C(=O)C[N+](=O)[O-]  -5.6                    -6.5                    >99
CN(Cc1ccccc1)C(O)=C=[N+]([O-])O  CN(Cc1ccccc1)C(=O)C[N+](=O)[O-]  -58.2                   -57.8                   >99
COC(O)C(O)=C(O)C=C1C=CC(=N)C=C1  COC(=O)C(O)C(=O)Cc1ccc(N)cc1     -48.4                   -48.5                   >99
COC(O)C(=O)C(=O)CC1=CCC(=N)C=C1  COC(=O)C(O)C(=O)Cc1ccc(N)cc1     -45.7                   -44.6                   >99
COC(=O)C(O)C(O)=CC1=CCC(=N)C=C1  COC(=O)C(O)C(=O)Cc1ccc(N)cc1     -34.2                   -33.7                   >99
COC(=O)C(O)=C(O)Cc1ccc(N)cc1     COC(=O)C(O)C(=O)Cc1ccc(N)cc1     -2.5                    -2.5                    99
OC(O)=Cn1cccc1                   O=C(O)Cn1cccc1                   -20.8                   -20.8                   >99
COC1C=C(O)N(Cl)CC1               COC1CCN(Cl)C(=O)C1               -18.9                   -19.0                   >99
C#CC1=NC(=CCC)NC=C1CC            C#Cc1nc(CCC)ncc1CC               -24.9                   -24.7                   >99
C#CC1=C(CC)C=NC(=CCC)N1          C#Cc1nc(CCC)ncc1CC               -23.7                   -23.3                   >99